Acidities, computed (gas phase, 298.15 K, machine-learned potential, ±0.02 eV):

**CP(C)c1cnc[nH]1**

| ion formed | atom | deprotonation enthalpy (eV) |
| --- | --- | --- |
| CP(C)c1cnc[n-]1 | N | 14.951 |

**ClCc1cnc[nH]1**

| ion formed | atom | deprotonation enthalpy (eV) |
| --- | --- | --- |
| ClCc1cnc[n-]1 | N | 14.775 |